# Proton affinities, calculated (isolated molecules, 298.15 K, ±2 kJ/mol)

## Cc1nccc(Cl)n1

ion formed         atom  proton affinity (kJ/mol)
Cc1nc(Cl)cc[nH+]1  N     898
Cc1nccc(Cl)[nH+]1  N     884

## COC(=S)CC(C)(C)C

ion formed            atom  proton affinity (kJ/mol)
COC(=[SH+])CC(C)(C)C  S     867
C[OH+]C(=S)CC(C)(C)C  O     758